**Conformers (calculated, isolated molecules, atoms numbered as in the SMILES, hydrogens last, from a machine-learned potential, ±0.4 kJ/mol)**

C=Cc1ccc(C(F)(F)F)cc1C:

{"conformer": "1", "shape": "C1-C2-C3-C4 -30°; C5-C6-C7-F8 -94°", "energy_above_the_lowest_kj_per_mol": 0.00}
{"conformer": "2", "shape": "C1-C2-C3-C4 -31°; C5-C6-C7-F8 103°", "energy_above_the_lowest_kj_per_mol": 0.00}

C=Cc1ccc(C(F)(F)F)cc1N(C)C:

{"conformer": "1", "shape": "C1-C2-C3-C4 -33°; C5-C6-C7-F8 -141°; C11-C12-N13-C14 113°", "energy_above_the_lowest_kj_per_mol": 0.00}
{"conformer": "2", "shape": "C1-C2-C3-C4 -162°; C5-C6-C7-F8 -137°; C11-C12-N13-C14 17°", "energy_above_the_lowest_kj_per_mol": 7.59}
{"conformer": "3", "shape": "C1-C2-C3-C4 -164°; C5-C6-C7-F8 24°; C11-C12-N13-C14 18°", "energy_above_the_lowest_kj_per_mol": 7.81}

C=Cc1ccc(C(N)=O)cc1N:

{"conformer": "1", "shape": "C1-C2-C3-C4 37°; C5-C6-C7-N8 -16°; C6-C7-N8-H18 -20°; C10-C11-N12-H21 -16°", "energy_above_the_lowest_kj_per_mol": 0.00}
{"conformer": "2", "shape": "C1-C2-C3-C4 151°; C5-C6-C7-N8 15°; C6-C7-N8-H18 21°; C10-C11-N12-H21 22°", "energy_above_the_lowest_kj_per_mol": 1.47}
{"conformer": "3", "shape": "C1-C2-C3-C4 -151°; C5-C6-C7-N8 158°; C6-C7-N8-H18 -171°; C10-C11-N12-H21 -154°", "energy_above_the_lowest_kj_per_mol": 3.25}
{"conformer": "4", "shape": "C1-C2-C3-C4 35°; C5-C6-C7-N8 -157°; C6-C7-N8-H18 171°; C10-C11-N12-H21 162°", "energy_above_the_lowest_kj_per_mol": 6.38}

C=Cc1ccc(C2CC2)c(C)c1:

{"conformer": "1", "shape": "C1-C2-C3-C4 -178°; C5-C6-C7-C8 -100°", "energy_above_the_lowest_kj_per_mol": 0.00}
{"conformer": "2", "shape": "C1-C2-C3-C4 -5°; C5-C6-C7-C8 100°", "energy_above_the_lowest_kj_per_mol": 0.31}

C=Cc1ccc(CN)c(OC)c1:

{"conformer": "1", "shape": "C1-C2-C3-C4 175°; C5-C6-C7-N8 -110°; C6-C7-N8-H20 -60°; C6-C9-O10-C11 177°", "energy_above_the_lowest_kj_per_mol": 0.00}
{"conformer": "2", "shape": "C1-C2-C3-C4 14°; C5-C6-C7-N8 111°; C6-C7-N8-H20 61°; C6-C9-O10-C11 -178°", "energy_above_the_lowest_kj_per_mol": 1.53}
{"conformer": "3", "shape": "C1-C2-C3-C4 1°; C5-C6-C7-N8 -9°; C6-C7-N8-H20 173°; C6-C9-O10-C11 -179°", "energy_above_the_lowest_kj_per_mol": 6.10}
{"conformer": "4", "shape": "C1-C2-C3-C4 10°; C5-C6-C7-N8 1°; C6-C7-N8-H20 59°; C6-C9-O10-C11 180°", "energy_above_the_lowest_kj_per_mol": 6.18}

C=Cc1ccc(S(C)(=O)=O)cc1C(N)=O:

{"conformer": "1", "shape": "C1-C2-C3-C4 26°; C5-C6-S7-C8 -92°; C11-C12-C13-N14 40°; C12-C13-N14-H25 16°", "energy_above_the_lowest_kj_per_mol": 0.00}
{"conformer": "2", "shape": "C1-C2-C3-C4 -40°; C5-C6-S7-C8 -100°; C11-C12-C13-N14 144°; C12-C13-N14-H25 -172°", "energy_above_the_lowest_kj_per_mol": 1.82}
{"conformer": "3", "shape": "C1-C2-C3-C4 30°; C5-C6-S7-C8 -88°; C11-C12-C13-N14 -42°; C12-C13-N14-H25 -16°", "energy_above_the_lowest_kj_per_mol": 3.55}
{"conformer": "4", "shape": "C1-C2-C3-C4 -143°; C5-C6-S7-C8 -95°; C11-C12-C13-N14 -119°; C12-C13-N14-H25 -172°", "energy_above_the_lowest_kj_per_mol": 11.45}